# Conformers (computed, gas phase, atoms numbered as in the SMILES, hydrogens last, machine-learned potential, ±0.1 kcal/mol)

## C=Cc1cccc(CB(O)O)c1

{"conformer": "1", "shape": "C1-C2-C3-C4 172°; C6-C7-C8-B9 95°; C7-C8-B9-O10 -173°; C8-B9-O10-H21 -179°; C8-B9-O11-H22 -1°", "energy_above_the_lowest_kcal_per_mol": 0.00}
{"conformer": "2", "shape": "C1-C2-C3-C4 -14°; C6-C7-C8-B9 -82°; C7-C8-B9-O10 11°; C8-B9-O10-H21 -2°; C8-B9-O11-H22 -179°", "energy_above_the_lowest_kcal_per_mol": 0.07}
{"conformer": "3", "shape": "C1-C2-C3-C4 11°; C6-C7-C8-B9 -97°; C7-C8-B9-O10 175°; C8-B9-O10-H21 -1°; C8-B9-O11-H22 1°", "energy_above_the_lowest_kcal_per_mol": 2.28}
{"conformer": "4", "shape": "C1-C2-C3-C4 8°; C6-C7-C8-B9 80°; C7-C8-B9-O10 -6°; C8-B9-O10-H21 1°; C8-B9-O11-H22 -1°", "energy_above_the_lowest_kcal_per_mol": 2.28}
{"conformer": "5", "shape": "C1-C2-C3-C4 4°; C6-C7-C8-B9 87°; C7-C8-B9-O10 90°; C8-B9-O10-H21 -176°; C8-B9-O11-H22 176°", "energy_above_the_lowest_kcal_per_mol": 4.68}

## CC#C/C=C/OC

{"conformer": "1", "shape": "C4-C5-O6-C7 0°", "energy_above_the_lowest_kcal_per_mol": 0.00}
{"conformer": "2", "shape": "C4-C5-O6-C7 174°", "energy_above_the_lowest_kcal_per_mol": 1.98}

15
CC#C/C=C/OC conformer 1, 0.00 kcal/mol
C -0.087 3.407 -1.367
C -0.049 2.028 -0.892
C -0.019 0.889 -0.488
C 0.018 -0.464 -0.047
C -0.003 -0.767 1.261
O 0.028 -1.995 1.813
C 0.085 -3.082 0.908
H 0.204 4.094 -0.574
H 0.597 3.548 -2.202
H -1.088 3.678 -1.699
H 0.063 -1.236 -0.802
H -0.046 0.002 2.018
H 0.105 -3.981 1.514
H -0.794 -3.092 0.261
H 0.986 -3.029 0.296

15
CC#C/C=C/OC conformer 2, 1.98 kcal/mol
C 0.261 -0.198 3.746
C -0.031 -0.405 2.332
C -0.272 -0.572 1.159
C -0.582 -0.805 -0.209
C -0.093 -0.036 -1.190
O -0.376 -0.285 -2.488
C 0.099 0.705 -3.384
H 0.946 0.637 3.879
H -0.649 0.018 4.303
H 0.722 -1.084 4.180
H -1.230 -1.634 -0.463
H 0.556 0.809 -0.987
H -0.148 0.365 -4.383
H -0.385 1.664 -3.196
H 1.181 0.820 -3.298

## CSCSCc1ccncc1

{"conformer": "1", "shape": "C1-S2-C3-S4 -65°; S2-C3-S4-C5 -62°; C3-S4-C5-C6 -60°; S4-C5-C6-C7 110°", "energy_above_the_lowest_kcal_per_mol": 0.00}
{"conformer": "2", "shape": "C1-S2-C3-S4 164°; S2-C3-S4-C5 -66°; C3-S4-C5-C6 -55°; S4-C5-C6-C7 108°", "energy_above_the_lowest_kcal_per_mol": 1.60}
{"conformer": "3", "shape": "C1-S2-C3-S4 64°; S2-C3-S4-C5 66°; C3-S4-C5-C6 -177°; S4-C5-C6-C7 93°", "energy_above_the_lowest_kcal_per_mol": 1.95}
{"conformer": "4", "shape": "C1-S2-C3-S4 -70°; S2-C3-S4-C5 171°; C3-S4-C5-C6 61°; S4-C5-C6-C7 64°", "energy_above_the_lowest_kcal_per_mol": 2.95}

## C=NCc1ccc(OC)cc1

{"conformer": "1", "shape": "C1-N2-C3-C4 -123°; N2-C3-C4-C5 126°; C6-C7-O8-C9 -1°", "energy_above_the_lowest_kcal_per_mol": 0.00}
{"conformer": "2", "shape": "C1-N2-C3-C4 124°; N2-C3-C4-C5 -150°; C6-C7-O8-C9 -179°", "energy_above_the_lowest_kcal_per_mol": 0.17}

## NCCC(=O)SCC(N)=O

{"conformer": "1", "shape": "H11-N1-C2-C3 -166°; N1-C2-C3-C4 -66°; C2-C3-C4-O5 -4°; C3-C4-S6-C7 177°; C4-S6-C7-C8 88°; hydrogen bond N9-H···O5 2.09 Å", "energy_above_the_lowest_kcal_per_mol": 0.00}
{"conformer": "2", "shape": "H11-N1-C2-C3 -63°; N1-C2-C3-C4 61°; C2-C3-C4-O5 53°; C3-C4-S6-C7 -179°; C4-S6-C7-C8 -87°; hydrogen bond N9-H···O5 2.08 Å", "energy_above_the_lowest_kcal_per_mol": 0.32}
{"conformer": "3", "shape": "H11-N1-C2-C3 170°; N1-C2-C3-C4 -64°; C2-C3-C4-O5 -52°; C3-C4-S6-C7 -179°; C4-S6-C7-C8 -87°; hydrogen bond N9-H···O5 2.06 Å", "energy_above_the_lowest_kcal_per_mol": 0.44}
{"conformer": "4", "shape": "H11-N1-C2-C3 -66°; N1-C2-C3-C4 69°; C2-C3-C4-O5 64°; C3-C4-S6-C7 -180°; C4-S6-C7-C8 -87°; hydrogen bond N9-H···O5 2.06 Å", "energy_above_the_lowest_kcal_per_mol": 0.55}
{"conformer": "5", "shape": "H11-N1-C2-C3 -60°; N1-C2-C3-C4 177°; C2-C3-C4-O5 -66°; C3-C4-S6-C7 -180°; C4-S6-C7-C8 87°; hydrogen bond N9-H···O5 2.07 Å", "energy_above_the_lowest_kcal_per_mol": 0.98}

## CO[C@@H](C(N)=O)c1cc[nH]c1

{"conformer": "1", "shape": "C1-O2-C3-C4 172°; O2-C3-C4-N5 18°; C3-C4-N5-H16 -12°; O2-C3-C7-C8 -45°", "energy_above_the_lowest_kcal_per_mol": 0.00}
{"conformer": "2", "shape": "C1-O2-C3-C4 78°; O2-C3-C4-N5 25°; C3-C4-N5-H16 170°; O2-C3-C7-C8 -172°", "energy_above_the_lowest_kcal_per_mol": 0.38}
{"conformer": "3", "shape": "C1-O2-C3-C4 166°; O2-C3-C4-N5 16°; C3-C4-N5-H16 -175°; O2-C3-C7-C8 148°", "energy_above_the_lowest_kcal_per_mol": 0.77}
{"conformer": "4", "shape": "C1-O2-C3-C4 -79°; O2-C3-C4-N5 -19°; C3-C4-N5-H16 -173°; O2-C3-C7-C8 55°", "energy_above_the_lowest_kcal_per_mol": 1.32}
{"conformer": "5", "shape": "C1-O2-C3-C4 75°; O2-C3-C4-N5 176°; C3-C4-N5-H16 -25°; O2-C3-C7-C8 -60°", "energy_above_the_lowest_kcal_per_mol": 3.54}